# Conformers, calculated (isolated molecules, atoms numbered as in the SMILES, hydrogens last, ±0.4 kJ/mol)

## N#CC/C=N\CC(F)(F)F

| conformer | shape | ΔE (kJ/mol) |
| --- | --- | --- |
| 1 | C2-C3-C4-N5 -177°; C4-N5-C6-C7 -169°; N5-C6-C7-F8 -180° | 0.00 |
| 2 | C2-C3-C4-N5 176°; C4-N5-C6-C7 102°; N5-C6-C7-F8 58° | 0.84 |
| 3 | C2-C3-C4-N5 142°; C4-N5-C6-C7 91°; N5-C6-C7-F8 58° | 1.09 |

15
N#CC/C=N\CC(F)(F)F conformer 1, 0.00 kJ/mol
N 1.573 -2.708 -2.977
C 1.205 -1.843 -2.306
C 0.733 -0.772 -1.434
C 0.164 -1.305 -0.133
N -0.369 -0.600 0.775
C -0.457 0.828 0.565
C -0.877 1.505 1.848
F -0.964 2.828 1.651
F 0.006 1.300 2.824
F -2.064 1.081 2.273
H -0.022 -0.189 -1.965
H 1.566 -0.097 -1.226
H 0.223 -2.376 0.031
H 0.493 1.278 0.265
H -1.208 1.071 -0.189

15
N#CC/C=N\CC(F)(F)F conformer 2, 0.84 kJ/mol
N -0.510 -3.166 2.594
C -0.449 -2.391 1.739
C -0.339 -1.400 0.674
C 0.816 -0.443 0.929
N 1.221 0.483 0.165
C 0.550 0.705 -1.099
C -0.366 1.903 -0.994
F 0.276 3.010 -0.643
F -0.960 2.128 -2.170
F -1.335 1.691 -0.091
H -1.275 -0.844 0.609
H -0.203 -1.924 -0.273
H 1.340 -0.566 1.872
H -0.062 -0.125 -1.457
H 1.296 0.940 -1.855

15
N#CC/C=N\CC(F)(F)F conformer 3, 1.09 kJ/mol
N 3.544 -1.369 1.418
C 2.527 -0.861 1.212
C 1.251 -0.213 0.912
C 1.173 0.166 -0.553
N 0.176 0.114 -1.335
C -1.100 -0.381 -0.861
C -1.946 0.756 -0.334
F -2.158 1.699 -1.245
F -1.363 1.341 0.724
F -3.135 0.300 0.069
H 1.176 0.698 1.509
H 0.437 -0.863 1.222
H 2.097 0.556 -0.973
H -1.637 -0.817 -1.700
H -1.041 -1.125 -0.065

## N#CC/C=N/CC1CC1

| conformer | shape | ΔE (kJ/mol) |
| --- | --- | --- |
| 1 | C2-C3-C4-N5 129°; C4-N5-C6-C7 116°; N5-C6-C7-C8 -153° | 0.00 |
| 2 | C2-C3-C4-N5 -128°; C4-N5-C6-C7 117°; N5-C6-C7-C8 -155° | 0.17 |
| 3 | C2-C3-C4-N5 129°; C4-N5-C6-C7 -118°; N5-C6-C7-C8 -149° | 1.83 |
| 4 | C2-C3-C4-N5 128°; C4-N5-C6-C7 124°; N5-C6-C7-C8 -37° | 2.71 |

19
N#CC/C=N/CC1CC1 conformer 1, 0.00 kJ/mol
N -1.946 -0.074 3.883
C -2.116 0.425 2.855
C -2.293 1.064 1.550
C -1.009 1.062 0.762
N -0.989 0.630 -0.425
C 0.292 0.653 -1.114
C 0.728 -0.748 -1.437
C 2.196 -1.032 -1.568
C 1.430 -1.541 -0.376
H -2.623 2.090 1.721
H -3.061 0.545 0.982
H -0.120 1.457 1.266
H 0.160 1.225 -2.034
H 1.067 1.147 -0.513
H 0.062 -1.293 -2.091
H 2.509 -1.747 -2.313
H 2.879 -0.211 -1.410
H 1.602 -1.054 0.573
H 1.232 -2.599 -0.313

19
N#CC/C=N/CC1CC1 conformer 2, 0.17 kJ/mol
N -1.397 4.017 2.633
C -1.424 2.888 2.389
C -1.431 1.461 2.065
C -0.523 1.151 0.904
N -0.958 0.497 -0.085
C -0.014 0.196 -1.150
C 0.162 -1.291 -1.278
C 1.434 -1.820 -1.870
C 1.164 -1.976 -0.397
H -2.441 1.141 1.818
H -1.101 0.914 2.950
H 0.509 1.512 0.971
H -0.425 0.603 -2.074
H 0.963 0.665 -0.974
H -0.744 -1.838 -1.498
H 1.377 -2.699 -2.491
H 2.184 -1.102 -2.168
H 1.733 -1.356 0.282
H 0.930 -2.961 -0.026

19
N#CC/C=N/CC1CC1 conformer 3, 1.83 kJ/mol
N 2.657 2.014 3.887
C 2.579 1.458 2.877
C 2.447 0.739 1.609
C 1.027 0.295 1.373
N 0.453 0.560 0.278
C -0.906 0.064 0.109
C -0.977 -0.906 -1.036
C -2.253 -0.999 -1.823
C -1.031 -0.373 -2.435
H 3.106 -0.130 1.646
H 2.762 1.376 0.786
H 0.541 -0.262 2.181
H -1.283 -0.399 1.029
H -1.538 0.925 -0.120
H -0.430 -1.827 -0.888
H -2.560 -1.970 -2.178
H -3.063 -0.344 -1.534
H -1.017 0.700 -2.551
H -0.515 -0.922 -3.208

19
N#CC/C=N/CC1CC1 conformer 4, 2.71 kJ/mol
N 2.062 -3.675 0.791
C 1.041 -3.263 0.439
C -0.250 -2.716 0.020
C -0.506 -1.372 0.649
N -0.829 -0.386 -0.071
C -1.080 0.877 0.602
C -0.205 1.979 0.054
C 1.210 1.702 -0.361
C 0.164 2.018 -1.399
H -0.275 -2.611 -1.063
H -1.028 -3.421 0.316
H -0.404 -1.305 1.737
H -2.126 1.133 0.422
H -0.933 0.790 1.686
H -0.382 2.936 0.527
H 1.556 0.681 -0.308
H 1.957 2.450 -0.145
H 0.205 2.981 -1.883
H -0.177 1.200 -2.013